Calculated positions (Å), displacements from the relaxed shape (Å), forces (eV/Å, ±0.009) and work on the way back, half of force times distance (eV), distorted molecules. Atoms in the order of the SMILES, hydrogens last

# CC#CC(O)(O)CO

atom x y z dx dy dz Fx Fy Fz work
C1 -2.310 2.284 -0.333 0.000 0.000 0.000 -3.261 3.494 -0.132 0.000
C2 -1.403 1.300 -0.297 -0.082 0.089 -0.001 9.510 -10.342 0.265 0.850
C3 -0.507 0.322 -0.284 0.000 0.000 0.000 -5.769 6.294 -0.135 0.000
C4 0.481 -0.759 -0.206 0.000 0.000 0.000 -0.001 -0.015 0.062 0.000
O5 -0.117 -1.976 0.202 0.000 0.000 0.000 0.002 -0.010 -0.019 0.000
O6 1.081 -0.899 -1.460 0.000 0.000 0.000 0.019 -0.016 -0.033 0.000
C7 1.536 -0.478 0.862 0.000 0.000 0.000 -0.026 -0.001 0.011 0.000
O8 2.522 -1.490 0.817 0.000 0.000 0.000 0.016 -0.033 0.003 0.000
H9 -2.197 2.940 0.527 0.000 0.000 0.000 -0.151 0.205 0.041 0.000
H10 -2.192 2.878 -1.236 0.000 0.000 0.000 -0.147 0.214 -0.067 0.000
H11 -3.317 1.873 -0.321 0.000 0.000 0.000 -0.203 0.161 0.000 0.000
H12 -0.721 -2.241 -0.498 0.000 0.000 0.000 0.007 0.010 0.012 0.000
H13 1.893 -1.397 -1.301 0.000 0.000 0.000 -0.009 0.012 0.005 0.000
H14 2.029 0.463 0.637 0.000 0.000 0.000 0.007 0.016 -0.007 0.000
H15 1.053 -0.418 1.837 0.000 0.000 0.000 -0.001 -0.001 -0.005 0.000
H16 2.085 -2.313 1.054 0.000 0.000 0.000 0.007 0.015 -0.002 0.000

Sum of the work: 0.850 eV. Energy above the relaxed shape: 0.879 eV

# C=C[C@@H](N/C=C/C1CCC1)[S@](C)=O

atom x y z dx dy dz Fx Fy Fz work
C1 2.058 -1.672 -1.558 -0.003 -0.030 0.014 0.472 2.936 -0.688 0.050
C2 1.189 -0.663 -1.751 -0.012 -0.021 0.008 0.834 0.335 -0.071 0.009
C3 -0.279 -0.823 -1.761 0.003 0.008 0.010 0.022 -0.504 -0.474 0.004
N4 -1.030 0.341 -1.439 0.002 -0.009 0.008 -0.799 0.545 -0.075 0.004
C5 -1.172 0.726 -0.094 -0.053 0.006 0.009 0.820 -0.287 -0.436 0.025
C6 -0.377 0.313 0.893 -0.014 0.037 -0.016 0.648 -0.605 0.793 0.022
C7 -0.477 0.819 2.297 0.009 0.025 0.000 1.073 -1.796 -0.470 0.018
C8 -0.580 -0.234 3.471 0.040 -0.023 0.001 -1.388 0.979 -0.189 0.039
C9 0.259 0.736 4.304 0.003 0.006 -0.019 0.522 0.076 1.935 0.017
C10 0.757 1.373 3.027 -0.019 0.025 0.018 1.679 -0.941 -1.222 0.039
S11 -0.835 -1.354 -3.498 -0.002 -0.014 -0.039 0.564 0.439 1.081 0.025
C12 -0.105 0.019 -4.380 -0.024 0.021 0.013 2.085 -1.676 -1.066 0.050
O13 -2.285 -1.092 -3.487 0.010 -0.024 -0.007 -0.691 -0.012 -0.165 0.003
H14 1.725 -2.627 -1.396 0.006 0.021 -0.028 -0.616 -2.232 0.488 0.032
H15 3.121 -1.458 -1.618 -0.007 0.019 -0.007 -0.203 -0.263 0.071 0.002
H16 1.542 0.356 -1.958 -0.004 -0.010 -0.007 -0.050 -0.445 0.146 -0.002
H17 -0.534 -1.680 -1.149 0.027 0.013 0.000 -0.305 -0.413 0.212 0.007
H18 -1.931 0.323 -1.915 0.007 0.002 -0.008 0.128 -0.072 -0.051 -0.001
H19 -1.903 1.492 0.090 -0.033 0.012 0.012 -0.275 0.141 -0.118 -0.005
H20 0.381 -0.470 0.732 -0.020 0.003 -0.004 -0.347 0.460 -0.098 -0.004
H21 -1.247 1.523 2.316 0.042 -0.009 -0.038 -1.475 1.070 0.452 0.044
H22 -1.604 -0.445 3.801 0.017 0.010 -0.016 0.264 0.020 0.059 -0.002
H23 -0.101 -1.175 3.275 -0.012 -0.040 0.040 0.452 -0.255 -0.316 0.004
H24 1.017 0.290 5.013 0.037 0.009 0.014 -0.779 0.563 -0.741 0.017
H25 -0.354 1.474 4.862 0.000 0.033 -0.018 0.165 -0.636 -0.188 0.009
H26 0.959 2.436 2.949 0.006 0.015 -0.018 0.061 0.079 0.161 0.001
H27 1.661 0.782 2.668 -0.006 -0.044 0.012 -0.888 0.871 0.293 0.015
H28 -0.456 -0.141 -5.399 0.027 -0.045 -0.001 -0.136 0.397 0.050 0.011
H29 1.021 -0.130 -4.413 0.021 -0.006 -0.005 -1.299 0.166 0.167 0.015
H30 -0.340 0.956 -3.966 0.031 0.007 -0.015 -0.542 1.059 0.459 0.008

Sum of the work: 0.453 eV. Energy above the relaxed shape: 0.452 eV

# C=CCCC(=N)OCP(C)C

atom x y z dx dy dz Fx Fy Fz work
C1 -0.544 -1.467 2.415 0.033 -0.023 0.053 -0.324 0.931 -0.708 0.035
C2 0.743 -1.737 2.264 0.011 -0.064 -0.016 -0.401 3.505 0.541 0.119
C3 1.787 -0.663 2.040 0.029 -0.048 0.017 -2.326 1.785 0.015 0.076
C4 2.419 -0.895 0.706 -0.073 -0.057 0.011 3.988 3.523 0.516 0.243
C5 1.582 -0.866 -0.427 0.033 -0.029 0.047 -3.943 1.548 -3.549 0.171
N6 1.327 -1.740 -1.336 -0.012 0.015 -0.010 1.866 -0.797 1.492 0.025
O7 0.897 0.374 -0.551 0.019 0.043 -0.015 0.180 -1.747 -0.062 0.035
C8 -0.149 0.386 -1.602 -0.037 -0.037 -0.038 2.602 2.641 0.914 0.114
P9 -0.848 2.104 -1.428 0.019 0.004 0.021 -1.017 -0.536 -1.916 0.031
C10 -2.271 1.822 -2.735 -0.077 0.017 -0.050 2.632 -2.502 0.917 0.146
C11 -1.803 1.877 0.072 0.030 0.018 -0.022 -1.866 -1.523 -0.982 0.031
H12 -1.282 -2.203 2.514 -0.001 0.042 -0.019 -0.662 -1.320 0.367 0.031
H13 -1.005 -0.493 2.282 -0.029 -0.051 0.023 0.564 0.239 0.088 0.013
H14 1.074 -2.679 2.405 -0.024 0.011 0.029 1.066 -3.133 0.229 0.027
H15 1.200 0.369 1.966 -0.082 0.005 -0.045 1.381 -2.020 0.399 0.071
H16 2.544 -0.607 2.831 0.045 0.006 0.006 -0.266 -0.069 -0.198 0.007
H17 3.016 -1.756 0.663 -0.010 0.031 -0.046 0.789 -1.399 0.191 0.030
H18 3.209 0.018 0.497 -0.015 0.061 -0.051 -1.667 -2.030 0.594 0.065
H19 1.967 -2.546 -1.089 0.041 0.010 0.030 -1.095 0.737 -0.589 0.028
H20 0.349 0.296 -2.558 -0.003 0.014 -0.016 -0.157 -0.286 -0.275 0.000
H21 -0.841 -0.350 -1.409 0.008 0.022 0.018 -1.494 -1.791 0.252 0.023
H22 -2.830 0.858 -2.476 -0.074 -0.036 -0.001 0.711 1.350 -0.525 0.050
H23 -1.689 1.741 -3.685 0.069 0.009 -0.004 -0.972 0.031 0.492 0.034
H24 -2.877 2.661 -2.687 0.003 0.010 -0.004 -1.267 1.460 -0.228 -0.006
H25 -2.389 0.921 0.109 0.016 -0.009 0.033 0.432 0.691 -0.281 0.004
H26 -1.109 1.814 0.827 0.042 -0.029 -0.117 1.435 0.140 2.111 0.095
H27 -2.498 2.679 0.220 0.019 -0.018 -0.007 -0.185 0.568 0.193 0.008

Sum of the work: 1.505 eV. Energy above the relaxed shape: 1.543 eV

# C(=C/c1ccncc1)/C=N\Oc1ccccc1

atom x y z dx dy dz Fx Fy Fz work
C1 -0.368 1.235 -0.685 0.045 0.061 0.065 -2.862 -3.433 -6.467 0.379
C2 -1.103 1.556 -1.934 -0.146 0.006 -0.012 5.506 -5.956 3.465 0.441
C3 -0.993 0.698 -3.180 0.071 -0.051 -0.032 -1.062 4.366 1.670 0.176
C4 -1.240 -0.605 -3.139 0.108 0.013 0.009 -1.239 -4.262 2.250 0.084
C5 -1.360 -1.329 -4.305 0.073 -0.037 0.055 -0.946 -0.158 -4.520 0.156
N6 -1.312 -0.774 -5.696 -0.049 -0.061 -0.146 0.677 0.679 5.706 0.454
C7 -1.042 0.596 -5.565 -0.031 -0.003 -0.019 -1.165 -5.582 -0.683 -0.033
C8 -0.960 1.273 -4.437 -0.045 -0.091 -0.045 2.196 6.136 1.036 0.352
C9 0.160 -0.167 -0.534 -0.123 -0.086 -0.007 2.443 1.928 1.266 0.238
N10 0.646 -0.485 0.654 -0.024 0.074 0.053 2.126 -5.421 -4.649 0.349
O11 0.322 0.034 1.723 0.062 -0.223 0.068 -3.128 4.069 2.024 0.482
C12 0.742 -0.461 3.043 0.017 -0.286 0.164 -5.840 7.868 -5.946 1.662
C13 1.575 -1.392 2.985 -0.006 -0.140 -0.072 4.548 -5.098 6.627 -0.105
C14 1.965 -1.668 4.359 -0.020 -0.092 0.009 -8.934 9.418 -3.388 0.359
C15 1.513 -0.825 5.433 -0.035 0.014 -0.010 2.925 -3.133 0.202 0.074
C16 0.757 0.245 5.327 0.067 0.006 0.085 -3.524 2.300 -5.981 0.365
C17 0.227 0.535 3.789 -0.048 -0.039 -0.172 8.820 -10.036 9.315 0.817
H18 -0.329 1.894 0.107 0.109 0.030 0.027 -0.103 1.165 1.530 -0.033
H19 -1.408 2.468 -1.823 -0.059 -0.090 0.169 -2.169 5.307 -0.881 0.249
H20 -1.503 -1.102 -2.104 0.030 0.045 0.119 0.696 0.833 -2.363 0.111
H21 -1.714 -2.373 -4.325 -0.058 -0.022 0.050 0.521 0.587 0.239 0.016
H22 -0.997 0.999 -6.477 -0.113 -0.062 0.040 0.327 2.049 -3.151 0.145
H23 -0.645 2.502 -4.632 0.071 0.078 -0.173 -1.194 -3.604 1.034 0.272
H24 0.700 -0.779 -1.373 0.129 -0.081 -0.005 -1.462 1.411 1.606 0.155
H25 1.939 -1.847 2.137 0.020 -0.025 -0.070 0.505 -0.898 -1.586 -0.072
H26 2.596 -2.273 4.472 -0.055 0.141 -0.023 9.045 -8.956 2.278 0.906
H27 1.983 -1.039 6.379 0.111 0.061 -0.062 -0.125 -0.228 0.341 0.024
H28 0.373 0.866 6.094 0.031 0.045 0.011 0.102 0.403 0.698 -0.014
H29 -0.325 1.247 3.777 0.067 -0.158 -0.009 -6.681 8.243 -1.671 0.867

Sum of the work: 8.880 eV. Energy above the relaxed shape: 9.049 eV

# c1cc([C@@H]2CO2)ncn1

atom x y z dx dy dz Fx Fy Fz work
C1 -1.975 -0.665 -0.890 -0.086 0.042 0.000 4.464 -4.528 -0.290 0.287
C2 -0.597 -0.908 -0.405 0.017 -0.020 -0.024 -2.923 2.047 0.049 0.046
C3 -0.149 0.198 0.302 -0.080 0.019 -0.021 3.021 -1.231 0.095 0.134
C4 1.328 0.077 0.852 0.034 -0.047 -0.052 -7.131 2.389 2.880 0.252
C5 2.384 -0.147 0.078 -0.064 0.052 0.020 6.491 -1.889 -4.296 0.300
O6 1.866 -1.198 0.961 -0.040 -0.037 0.001 0.367 -0.189 -0.515 0.004
N7 -0.809 1.380 0.490 -0.070 0.061 -0.020 3.657 -1.469 1.407 0.187
C8 -1.964 1.399 -0.007 -0.009 0.020 0.024 -0.120 -2.369 -1.508 0.041
N9 -2.537 0.430 -0.712 0.039 0.002 0.015 -3.548 2.333 -0.246 0.069
H10 -2.422 -1.493 -1.457 -0.038 -0.001 -0.010 -0.314 0.599 0.157 -0.005
H11 -0.053 -1.826 -0.540 0.015 -0.015 -0.037 0.113 0.032 0.081 0.001
H12 1.433 0.711 1.701 -0.010 -0.042 -0.071 0.141 0.384 0.746 0.035
H13 3.424 0.198 0.417 0.001 0.011 0.093 -1.676 -0.378 -0.741 0.037
H14 2.305 -0.405 -1.037 0.027 0.007 -0.047 0.010 0.529 1.803 0.040
H15 -2.456 2.249 0.068 0.042 -0.053 -0.046 -2.553 3.740 0.377 0.161

Sum of the work: 1.590 eV. Energy above the relaxed shape: 1.524 eV